## Computed conformers of NS(=O)(=O)[C@@H]1CC[C@@H]2CSCN[C@H]21 (gas phase, atoms numbered as in the SMILES, hydrogens last, from a machine-learned potential, ±0.1 kcal/mol)

conformer	shape	relative energy (kcal/mol)
1	H14-N1-S2-O3 68°; N1-S2-C5-C6 -178°; C7 on C8 equatorial; C5 on C13 equatorial; hydrogen bond N1-H···N12 2.29 Å	0.00
2	H14-N1-S2-O3 135°; N1-S2-C5-C6 -68°; C7 on C8 equatorial; C5 on C13 equatorial	1.81
3	H14-N1-S2-O3 128°; N1-S2-C5-C6 55°; C7 on C8 equatorial; C5 on C13 equatorial	2.09
4	H14-N1-S2-O3 119°; N1-S2-C5-C6 176°; C7 on C8 equatorial; C5 on C13 equatorial	2.80
5	H14-N1-S2-O3 130°; N1-S2-C5-C6 -62°; C7 on C8 equatorial; C5 on C13 equatorial	3.19